**Enthalpies of isomers (computed, isolated molecules, 298.15 K)**

**C12H15F2N3O2S (±1.3 kJ/mol)**

| isomer | ΔH relative to the lowest isomer listed (kJ/mol) |
| --- | --- |
| O=C(N[C@H]1CC[C@H]2SC[C@@H]2[C@H]1CC(F)F)c1conn1 | 13.9 |
| O=C(N[C@H]1CC[C@H]2SC[C@H]2[C@H]1CC(F)F)c1conn1 | 6.8 |
| O=C(N[C@H]1CC[C@H]2SC[C@@H]2[C@@H]1CC(F)F)c1conn1 | 32.3 |
| O=C(N[C@H]1CC[C@H]2SC[C@H]2[C@@H]1CC(F)F)c1conn1 | 0.0 |

**C14H19N5O3S2 (±4 kJ/mol)**

| isomer | ΔH relative to the lowest isomer listed (kJ/mol) |
| --- | --- |
| O=S(=O)(NC#Cc1nnn[nH]1)[C@H]1C[C@H]2CCC[C@@]23CSCC[C@H]3O1 | 287.7 |
| NS(=O)(=O)[C@H]1C[C@H]([C@H](O)c2cscn2)NC[C@@H]1Nc1cccnc1 | 0.0 |
| CSc1nc2c(/C=N/O)c(S(=O)(=O)NC3CCCCC3)ncc2[nH]1 | 108.7 |

**C14H13F4N2OPS (±1.4 kJ/mol)**

| isomer | ΔH relative to the lowest isomer listed (kJ/mol) |
| --- | --- |
| CSc1c(/C=N\O)c(C(F)(F)F)cc2cc(P(C)C)c(F)nc12 | 0.9 |
| CSc1c(/C=N/O)c(C(F)(F)F)cc2cc(P(C)C)c(F)nc12 | 0.0 |